Vibrations of C=C(C)[C@@H]1O[C@@H]1S, C5H8OS, calculated (gas phase, harmonic):

Frequencies (harmonic, cm-1): 62, 141, 180, 225, 283, 352, 374, 387, 530, 579, 669, 737, 810, 887, 931, 938, 976, 985, 1026, 1071, 1105, 1139, 1265, 1283, 1364, 1412, 1441, 1457, 1490, 1501, 1705, 2682, 3032, 3093, 3108, 3135, 3144, 3152, 3249
Zero-point energy: 310 kJ/mol
Entropy at 298.15 K (vibrations below 60 cm^-1 counted as 60): 365.9 J/(mol K)
Rotational constants (GHz): 3.249, 1.580, 1.419